Proton affinity by substituent, calculated (gas phase, 298.15 K, ±1.9 kJ/mol)

substituent: molecule | product | proton affinity (kJ/mol)
cyano: N#CCC(N)CF | N#CCC([NH3+])CF | 870.0
chloro: NC(CF)CCl | [NH3+]C(CF)CCl | 892.2
methylthio: CSCC(N)CF | CSCC([NH3+])CF | 921.5
methylsulfonyl: CS(=O)(=O)CC(N)CF | CS(=O)(=O)CC([NH3+])CF | 922.8
carboxy: NC(CF)CC(=O)O | [NH3+]C(CF)CC(=O)O | 924.0
acetyl: CC(=O)CC(N)CF | CC(=O)CC([NH3+])CF | 936.1
methoxycarbonyl: COC(=O)CC(N)CF | COC(=O)CC([NH3+])CF | 937.1
carbamoyl: NC(=O)CC(N)CF | NC(=O)CC([NH3+])CF | 950.9